Calculated bond dissociation enthalpy by substituent (gas phase, 298.15 K, ±3 kJ/mol):

substituent: molecule, product, bond dissociation enthalpy (kJ/mol)
propargyl: C#CCc1cccc(CCl)c1, C#CCc1c[c]ccc1 + [CH2]Cl, 419.0
hydroxy: Oc1cccc(CCl)c1, Oc1c[c]ccc1 + [CH2]Cl, 421.1
isopropyl: CC(C)c1cccc(CCl)c1, CC(C)c1c[c]ccc1 + [CH2]Cl, 421.2
4-fluorophenyl: Fc1ccc(-c2cccc(CCl)c2)cc1, Fc1ccc(-c2c[c]ccc2)cc1 + [CH2]Cl, 421.7
phenoxy: ClCc1cccc(Oc2ccccc2)c1, [CH2]Cl + [c]1cccc(Oc2ccccc2)c1, 421.7
4-nitrophenyl: O=[N+]([O-])c1ccc(-c2cccc(CCl)c2)cc1, O=[N+]([O-])c1ccc(-c2c[c]ccc2)cc1 + [CH2]Cl, 421.8
4-aminophenyl: Nc1ccc(-c2cccc(CCl)c2)cc1, Nc1ccc(-c2c[c]ccc2)cc1 + [CH2]Cl, 421.8
difluoromethyl: FC(F)c1cccc(CCl)c1, FC(F)c1c[c]ccc1 + [CH2]Cl, 422.1